Geometry and vibrations of CCO[C@]12C[C@H](F)[C@]1(SCC)CN[C@]([C@@H](C)CC(C)C)(P(C)C)C2, C19H37FNOPS, computed (gas phase, Å, at the energy minimum):

61
CCO[C@]12C[C@H](F)[C@]1(SCC)CN[C@]([C@@H](C)CC(C)C)(P(C)C)C2
P 0.82 2.66 -0.74
H -2.51 -3.80 1.37
H -2.35 2.64 0.12
H 5.43 2.37 0.44
H -1.16 3.26 -2.10
H 4.34 1.89 -0.87
H -0.45 -3.66 -0.05
H 0.41 3.83 1.38
C -1.37 0.72 -0.13
H -3.67 -2.51 -1.35
N 0.83 0.09 -1.07
H -0.11 0.58 2.04
H -2.31 1.51 -1.91
H -3.88 -0.12 -0.73
H 3.41 -0.64 2.89
H 0.35 3.92 -2.73
H -1.46 -0.24 0.38
S -0.23 -2.02 1.69
C -3.20 -0.40 -1.54
C 1.79 -0.15 1.40
C -2.80 -1.85 -1.34
H 1.05 1.85 1.76
H 5.36 0.68 -0.07
H -3.30 -0.49 -3.70
H -1.74 1.97 1.63
H 1.90 -1.67 -1.26
H 0.17 -1.92 -1.01
H -1.24 0.15 -2.21
H -1.71 -5.37 1.26
C -2.20 1.72 0.68
C -1.99 0.54 -1.52
O 2.88 0.26 0.57
H -2.14 -2.17 -2.16
C 3.67 1.32 1.09
H 1.77 -1.12 3.41
C -3.96 -0.25 -2.86
H -4.82 -0.92 -2.91
C 0.15 1.01 -0.12
C -1.61 -4.35 1.63
C 0.70 0.89 1.38
F 3.60 -2.34 0.92
C -0.37 -3.70 1.03
H 0.61 4.91 0.02
H 1.76 0.46 -1.20
H -2.27 -2.00 -0.40
H 3.07 2.22 1.22
H 0.53 -4.27 1.28
C 4.77 1.58 0.09
H -1.54 -4.39 2.72
C 2.42 -2.19 1.60
H -3.18 1.30 0.89
H -0.94 4.11 0.27
C 1.04 -1.33 -0.70
C 0.14 3.99 0.34
C 1.28 -1.48 0.80
C 2.42 -0.97 2.56
H -4.31 0.77 -3.00
H 2.17 -3.16 2.04
H 4.09 1.05 2.06
H -0.02 2.21 -2.97
C -0.11 3.04 -2.28

Harmonic vibrations (cm^-1): 27, 38, 40, 51, 60, 70, 74, 86, 100, 117, 121, 127, 137, 154, 158, 178, 193, 206, 215, 230, 236, 240, 242, 246, 258, 262, 263, 279, 285, 290, 298, 312, 324, 357, 367, 380, 391, 408, 413, 428, 437, 454, 485, 506, 522, 566, 584, 631, 693, 710, 723, 731, 757, 786, 790, 816, 818, 825, 834, 839, 844, 863, 872, 875, 916, 921, 932, 950, 959, 963, 968, 974, 982, 996, 1004, 1006, 1042, 1045, 1052, 1062, 1079, 1079, 1086, 1113, 1114, 1143, 1160, 1165, 1169, 1184, 1186, 1187, 1204, 1215, 1220, 1255, 1262, 1277, 1280, 1290, 1300, 1305, 1312, 1315, 1319, 1326, 1337, 1360, 1367, 1369, 1378, 1380, 1400, 1403, 1409, 1414, 1416, 1419, 1430, 1462, 1463, 1471, 1475, 1480, 1484, 1490, 1491, 1494, 1496, 1498, 1501, 1503, 1507, 1508, 1510, 1512, 1518, 1520, 1526, 1558, 3010, 3012, 3017, 3023, 3032, 3037, 3040, 3041, 3044, 3045, 3046, 3049, 3053, 3056, 3061, 3087, 3089, 3093, 3097, 3097, 3101, 3104, 3105, 3107, 3109, 3111, 3114, 3117, 3118, 3124, 3127, 3127, 3134, 3141, 3145, 3166, 3526
Zero-point energy: 1418 kJ/mol
Entropy at 298.15 K (vibrations below 60 cm^-1 counted as 60): 768.2 J/(mol K)
Rotational constants (GHz): 0.231, 0.208, 0.130